Calculated deprotonation enthalpies (gas phase, 298.15 K, machine-learned potential, ±0.5 kcal/mol):

CC(=O)NC1CN([N+](=O)[O-])CCO1

ion formed: atom | deprotonation enthalpy (kcal/mol)
CC(=O)[N-]C1CN([N+](=O)[O-])CCO1: N | 343.8
[CH2-]C(=O)NC1CN([N+](=O)[O-])CCO1: C | 365.9

NCCc1ccccc1

[NH-]CCc1ccccc1: N | 392.4